## Geometry (computed, gas phase, Å, at the energy minimum)

### OB(O)[C@@H]1CC[C@@H]2CC[C@@H]2NC1, C8H16BNO2

28
C8H16BNO2
O -3.2512 1.7665 -1.0717
B -2.5295 1.6040 0.0737
O -2.9894 2.2306 1.1985
C -1.2205 0.7189 0.0207
C -0.4915 0.6379 1.3700
C 0.6957 -0.3467 1.4420
C 0.6263 -1.4293 0.3844
C 1.8870 -2.3204 0.2872
C 2.3389 -1.5218 -0.9584
C 0.9432 -0.8730 -1.0370
N 0.9721 0.5707 -1.1232
C -0.3435 1.1987 -1.1440
H -4.0202 2.3222 -0.9269
H -2.4266 2.0816 1.9589
H -1.5624 -0.2909 -0.2343
H -0.1428 1.6340 1.6588
H -1.2267 0.3327 2.1221
H 0.7270 -0.8116 2.4301
H 1.6307 0.1971 1.3133
H -0.3126 -1.9795 0.4585
H 1.6531 -3.3579 0.0572
H 2.5544 -2.2947 1.1472
H 3.0931 -0.7731 -0.7211
H 2.6640 -2.0965 -1.8225
H 0.3067 -1.3426 -1.7996
H 1.5052 0.8541 -1.9352
H -0.1868 2.2784 -1.0744
H -0.8937 1.0106 -2.0743

Rotational constants (GHz): 2.066, 0.536, 0.471

### OB(O)[C@@H]1CC[C@H]2CC[C@H]2NC1, C8H16BNO2

28
C8H16BNO2
O 0.3571 1.5638 3.6730
B 0.1774 1.9909 2.3904
O -0.2449 3.2808 2.2185
C 0.4837 0.9886 1.2041
C 0.0527 1.5405 -0.1588
C 0.3187 0.6406 -1.3666
C -0.6589 -0.5162 -1.4690
C -0.3949 -1.4700 -2.6605
C 0.2877 -2.4591 -1.6894
C -0.3672 -1.7055 -0.5168
N 0.4840 -1.4265 0.6188
C -0.0561 -0.4099 1.5218
H 0.1691 2.2618 4.3044
H -0.3653 3.5115 1.2970
H 1.5754 0.8741 1.1827
H 0.5733 2.4898 -0.3251
H -1.0199 1.7724 -0.1404
H 1.3444 0.2662 -1.3318
H 0.2245 1.2376 -2.2779
H -1.6765 -0.1265 -1.4070
H 0.2156 -1.0689 -3.4680
H -1.3155 -1.8708 -3.0804
H 0.0583 -3.5165 -1.8006
H 1.3673 -2.3234 -1.6606
H -1.3163 -2.1778 -0.2269
H 0.6466 -2.2846 1.1281
H -1.1564 -0.4001 1.5012
H 0.2364 -0.6625 2.5398

Rotational constants (GHz): 2.172, 0.515, 0.440

### C#C[C@@]1(CN[C@@H]2CC[C@H]3CCC[C@@H]32)CCC[C@H]1C(C)=O, C18H27NO

47
C18H27NO
C -0.6901 -0.6720 3.8423
C -0.9290 -0.9846 2.7014
C -1.1959 -1.3755 1.3133
C 0.1333 -1.4794 0.5581
N 0.9067 -0.2533 0.6445
C 2.1635 -0.3214 -0.1012
C 3.1857 0.7093 0.4667
C 3.3630 1.8262 -0.5947
C 2.1199 1.6597 -1.4480
C 1.9858 2.1049 -2.8944
C 0.9401 1.1081 -3.4782
C 0.7663 -0.0233 -2.4244
C 1.9962 0.1479 -1.5477
C -1.9268 -2.7436 1.2915
C -3.4028 -2.3956 1.1715
C -3.3824 -1.2582 0.1571
C -2.1959 -0.3878 0.5897
C -2.6347 0.7562 1.4943
C -1.7247 1.9541 1.5466
O -3.6808 0.7180 2.1043
H -0.5076 -0.3986 4.8523
H -0.0931 -1.6848 -0.4899
H 0.6885 -2.3470 0.9457
H 1.1150 -0.0902 1.6234
H 2.5775 -1.3373 -0.0533
H 2.7919 1.1287 1.3943
H 4.1325 0.2309 0.7115
H 3.4720 2.8098 -0.1405
H 4.2513 1.6389 -1.2027
H 1.2506 2.0096 -0.8781
H 1.6757 3.1423 -3.0092
H 2.9448 1.9898 -3.4042
H 1.2880 0.7022 -4.4272
H -0.0107 1.6010 -3.6764
H -0.1285 0.1592 -1.8277
H 0.6728 -1.0062 -2.8857
H 2.8743 -0.2062 -2.1054
H -1.6053 -3.2898 0.4004
H -1.6760 -3.3424 2.1644
H -4.0127 -3.2419 0.8597
H -3.7838 -2.0255 2.1240
H -3.1958 -1.6597 -0.8412
H -4.3082 -0.6885 0.1335
H -1.6708 0.0568 -0.2570
H -1.9254 2.5609 0.6598
H -0.6797 1.6547 1.5029
H -1.9347 2.5436 2.4339

Rotational constants (GHz): 0.567, 0.212, 0.202

### C#C[C@@]1(CN[C@H]2CC[C@@H]3CCC[C@H]32)CCC[C@H]1C(C)=O, C18H27NO

47
C18H27NO
C 2.3212 2.9862 0.9306
C 2.1169 1.8142 0.7269
C 1.8189 0.4023 0.4770
C 0.3795 0.1179 0.9385
N -0.5801 0.9565 0.2436
C -1.9561 0.7197 0.6748
C -2.8452 1.9566 0.3430
C -3.8285 1.5389 -0.7808
C -3.1422 0.3219 -1.3711
C -3.8365 -0.7913 -2.1375
C -2.9324 -2.0304 -1.8600
C -1.9482 -1.6170 -0.7287
C -2.6259 -0.3935 -0.1335
C 2.0199 0.0184 -0.9993
C 2.1513 -1.5097 -0.9921
C 2.6197 -1.8958 0.4292
C 2.7742 -0.5823 1.2151
C 4.2070 -0.0744 1.1703
C 4.7137 0.6431 2.3920
O 4.9059 -0.2595 0.1969
H 2.5212 4.0151 1.1021
H 0.3325 0.2517 2.0303
H 0.1456 -0.9271 0.7325
H -0.3389 1.9244 0.4216
H -1.9867 0.5049 1.7517
H -2.2046 2.7701 -0.0019
H -3.3695 2.3157 1.2270
H -4.0051 2.3459 -1.4902
H -4.7934 1.2482 -0.3584
H -2.2603 0.6532 -1.9321
H -4.8358 -0.9518 -1.7271
H -3.9466 -0.5913 -3.2021
H -2.3896 -2.3351 -2.7537
H -3.5373 -2.8824 -1.5525
H -0.9909 -1.3192 -1.1588
H -1.7694 -2.4267 -0.0212
H -3.5067 -0.7219 0.4355
H 2.9425 0.4724 -1.3564
H 1.1917 0.3838 -1.6031
H 2.8635 -1.8372 -1.7456
H 1.1973 -1.9845 -1.2190
H 3.5636 -2.4353 0.4070
H 1.8864 -2.5341 0.9204
H 2.4700 -0.6781 2.2593
H 5.6901 1.0736 2.1930
H 4.7882 -0.0727 3.2129
H 4.0094 1.4168 2.6940

Rotational constants (GHz): 0.704, 0.188, 0.162

### C=C[C@@H](O/C=C/[Si](C)(C)C)C1CCC1, C12H22OSi

36
C12H22OSi
C -1.5322 2.3508 -0.6174
C -0.6866 1.8317 -1.5027
C -0.3527 0.3730 -1.6226
O -0.9166 -0.4028 -0.5723
C -0.2632 -0.4338 0.6161
C 0.8001 0.2778 1.0111
Si 1.5542 0.0661 2.6897
C 0.7048 -1.3326 3.5933
C 1.3671 1.6481 3.6683
C 3.3751 -0.3164 2.5074
C -0.8865 -0.1834 -2.9306
C -2.4143 -0.3118 -3.1180
C -2.1572 -1.6348 -3.8743
C -0.7619 -1.6964 -3.2137
H -2.0148 1.7299 0.1240
H -1.7507 3.4085 -0.6117
H -0.2076 2.4706 -2.2369
H 0.7356 0.2406 -1.6034
H -0.7414 -1.1610 1.2607
H 1.2103 1.0203 0.3340
H 1.1530 -1.4697 4.5787
H -0.3574 -1.1321 3.7406
H 0.8005 -2.2748 3.0521
H 1.8175 2.4907 3.1413
H 1.8511 1.5677 4.6432
H 0.3146 1.8835 3.8311
H 3.8577 -0.4068 3.4819
H 3.5274 -1.2509 1.9664
H 3.8867 0.4743 1.9561
H -0.4516 0.3940 -3.7488
H -2.9013 -0.4885 -2.1607
H -2.9285 0.4892 -3.6437
H -2.0804 -1.4692 -4.9479
H -2.8391 -2.4614 -3.6903
H 0.0784 -2.0307 -3.8184
H -0.7900 -2.2596 -2.2828

Rotational constants (GHz): 1.171, 0.260, 0.240

### FC(F)(F)[C@@H]1CO[C@@H]2CCCC[C@H]12, C9H13F3O

26
C9H13F3O
F -2.4760 -0.5483 -2.2979
C -2.2548 0.5733 -1.5988
F -3.4267 1.2246 -1.5170
F -1.4426 1.3405 -2.3336
C -1.7268 0.2661 -0.2243
C -1.3412 1.5182 0.5856
O -0.2257 1.1396 1.3866
C -0.0851 -0.2795 1.3157
C 1.3130 -0.6788 1.7343
C 2.3677 -0.2975 0.7041
C 1.9802 -0.8289 -0.6697
C 0.6462 -0.2346 -1.1054
C -0.4701 -0.6071 -0.1285
H -2.5445 -0.2542 0.2761
H -2.1644 1.8501 1.2187
H -1.0389 2.3439 -0.0580
H -0.8125 -0.7452 1.9948
H 1.5254 -0.2295 2.7050
H 1.3174 -1.7634 1.8733
H 2.4566 0.7899 0.6584
H 3.3381 -0.6889 1.0110
H 2.7483 -0.5878 -1.4048
H 1.9056 -1.9205 -0.6324
H 0.3806 -0.5691 -2.1084
H 0.7490 0.8511 -1.1498
H -0.7187 -1.6641 -0.2350

Rotational constants (GHz): 1.574, 0.556, 0.482